## Calculated conformers (isolated molecules, atoms numbered as in the SMILES, hydrogens last, ±0.1 kcal/mol)

### CS(=O)(=O)[C@H]1[C@@H](O)C[C@H](C(=O)O)CC[C@H]1OC(F)(F)F

{"conformer": "1", "shape": "C1-S2-C5-C6 -83°; C5-C6-O7-H26 -76°; C8-C9-C10-O11 -115°; C9-C10-O12-H30 -179°; C14-C15-O16-C17 -76°; hydrogen bond O7-H···O3 2.14 Å", "relative_energy_kcal_per_mol": 0.00}
{"conformer": "2", "shape": "C1-S2-C5-C6 153°; C5-C6-O7-H26 58°; C8-C9-C10-O11 -119°; C9-C10-O12-H30 -180°; C14-C15-O16-C17 -126°; hydrogen bond O7-H···O3 1.93 Å", "relative_energy_kcal_per_mol": 0.38}
{"conformer": "3", "shape": "C1-S2-C5-C6 147°; C5-C6-O7-H26 62°; C8-C9-C10-O11 -95°; C9-C10-O12-H30 -176°; C14-C15-O16-C17 -119°; hydrogen bond O7-H···O3 1.94 Å", "relative_energy_kcal_per_mol": 0.94}

### CS(=O)(=O)[C@H]1[C@@H]2CO[C@H]([C@H](O)c3ccccn3)C[C@@H]2CC[C@@H]1O

{"conformer": "1", "shape": "C1-S2-C5-C6 -68°; O8-C9-C10-O11 -178°; C9-C10-O11-H33 -106°; C9-C10-C12-C13 -78°; C21-C22-O23-H46 69°; hydrogen bond O11-H···N17 1.96 Å", "relative_energy_kcal_per_mol": 0.00}
{"conformer": "2", "shape": "C1-S2-C5-C6 71°; O8-C9-C10-O11 -173°; C9-C10-O11-H33 -107°; C9-C10-C12-C13 -77°; C21-C22-O23-H46 179°; hydrogen bond O11-H···N17 1.97 Å; hydrogen bond O23-H···O4 2.05 Å", "relative_energy_kcal_per_mol": 0.42}
{"conformer": "3", "shape": "C1-S2-C5-C6 158°; O8-C9-C10-O11 -169°; C9-C10-O11-H33 -113°; C9-C10-C12-C13 -70°; C21-C22-O23-H46 49°; hydrogen bond O11-H···N17 1.94 Å", "relative_energy_kcal_per_mol": 0.70}
{"conformer": "4", "shape": "C1-S2-C5-C6 158°; O8-C9-C10-O11 -54°; C9-C10-O11-H33 47°; C9-C10-C12-C13 118°; C21-C22-O23-H46 49°; hydrogen bond O11-H···O8 2.16 Å", "relative_energy_kcal_per_mol": 0.72}
{"conformer": "5", "shape": "C1-S2-C5-C6 167°; O8-C9-C10-O11 -167°; C9-C10-O11-H33 -118°; C9-C10-C12-C13 -65°; C21-C22-O23-H46 169°; S2 on C5 axial; C7 on C6 axial; C18 on C19 equatorial; O23 on C22 axial; C5 on C6 equatorial; C10 on C9 axial; C20 on C19 axial; hydrogen bond O11-H···N17 1.91 Å", "relative_energy_kcal_per_mol": 0.74}

### CS(=O)(=O)[C@H]1[C@@H]2CO[C@H]([C@@H](O)c3ccccn3)C[C@H]2CC[C@H]1O

{"conformer": "1", "shape": "C1-S2-C5-C6 -47°; O8-C9-C10-O11 49°; C9-C10-O11-H33 -33°; C9-C10-C12-C13 -95°; C21-C22-O23-H46 -73°; S2 on C5 equatorial; C7 on C6 equatorial; C18 on C19 equatorial; O23 on C22 axial; C5 on C6 equatorial; C10 on C9 axial; C20 on C19 equatorial; hydrogen bond O11-H···O8 2.09 Å", "relative_energy_kcal_per_mol": 0.00}
{"conformer": "2", "shape": "C1-S2-C5-C6 179°; O8-C9-C10-O11 -52°; C9-C10-O11-H33 41°; C9-C10-C12-C13 -121°; C21-C22-O23-H46 161°; hydrogen bond O11-H···O8 2.12 Å; hydrogen bond O23-H···O4 1.94 Å", "relative_energy_kcal_per_mol": 2.84}
{"conformer": "3", "shape": "C1-S2-C5-C6 -49°; O8-C9-C10-O11 -52°; C9-C10-O11-H33 41°; C9-C10-C12-C13 -123°; C21-C22-O23-H46 -71°; hydrogen bond O11-H···O8 2.11 Å", "relative_energy_kcal_per_mol": 3.70}
{"conformer": "4", "shape": "C1-S2-C5-C6 78°; O8-C9-C10-O11 57°; C9-C10-O11-H33 -47°; C9-C10-C12-C13 -89°; C21-C22-O23-H46 72°; hydrogen bond O11-H···O8 2.18 Å; hydrogen bond O23-H···O3 1.97 Å", "relative_energy_kcal_per_mol": 8.34}
{"conformer": "5", "shape": "C1-S2-C5-C6 76°; O8-C9-C10-O11 -54°; C9-C10-O11-H33 43°; C9-C10-C12-C13 -126°; C21-C22-O23-H46 73°; hydrogen bond O11-H···O8 2.14 Å; hydrogen bond O23-H···O3 1.97 Å", "relative_energy_kcal_per_mol": 8.37}

### CS(=O)(=O)[C@H]1[C@H]2NCN[C@H]2CC[C@@H]1OC(F)(F)F

{"conformer": "1", "shape": "C1-S2-C5-C6 166°; C12-C13-O14-C15 92°; C13-O14-C15-F16 -57°", "relative_energy_kcal_per_mol": 0.00}
{"conformer": "2", "shape": "C1-S2-C5-C6 147°; C12-C13-O14-C15 77°; C13-O14-C15-F16 43°; S2 on C5 equatorial; N7 on C6 axial; N9 on C10 equatorial; O14 on C13 equatorial", "relative_energy_kcal_per_mol": 0.32}
{"conformer": "3", "shape": "C1-S2-C5-C6 -92°; C12-C13-O14-C15 -44°; C13-O14-C15-F16 -165°; S2 on C5 equatorial; N7 on C6 axial; N9 on C10 equatorial; O14 on C13 equatorial", "relative_energy_kcal_per_mol": 1.07}
{"conformer": "4", "shape": "C1-S2-C5-C6 150°; C12-C13-O14-C15 -40°; C13-O14-C15-F16 74°; S2 on C5 equatorial; N7 on C6 axial; N9 on C10 equatorial; O14 on C13 equatorial", "relative_energy_kcal_per_mol": 1.36}
{"conformer": "5", "shape": "C1-S2-C5-C6 173°; C12-C13-O14-C15 133°; C13-O14-C15-F16 -63°; S2 on C5 axial; N7 on C6 equatorial; N9 on C10 axial; O14 on C13 axial; hydrogen bond N7-H···O3 2.13 Å; hydrogen bond N9-H···O4 2.17 Å", "relative_energy_kcal_per_mol": 2.85}

### CS(=O)(=O)[C@H]1[C@H]2NCN[C@@H]2CC[C@H]1OC(F)(F)F

{"conformer": "1", "shape": "C1-S2-C5-C6 161°; C12-C13-O14-C15 -134°; C13-O14-C15-F16 -177°; S2 on C5 axial; N7 on C6 equatorial; N9 on C10 equatorial; O14 on C13 equatorial; hydrogen bond N7-H···O3 2.04 Å", "relative_energy_kcal_per_mol": 0.00}
{"conformer": "2", "shape": "C1-S2-C5-C6 159°; C12-C13-O14-C15 -66°; C13-O14-C15-F16 80°; S2 on C5 axial; N7 on C6 equatorial; N9 on C10 equatorial; O14 on C13 equatorial; hydrogen bond N7-H···O3 2.03 Å", "relative_energy_kcal_per_mol": 1.29}
{"conformer": "3", "shape": "C1-S2-C5-C6 56°; C12-C13-O14-C15 -143°; C13-O14-C15-F16 -56°; S2 on C5 axial; N7 on C6 equatorial; N9 on C10 equatorial; O14 on C13 equatorial", "relative_energy_kcal_per_mol": 3.83}

### CS(=O)(=O)[C@H]1[C@H]2CCC[C@H]2CC[C@H]1Oc1cccnc1

{"conformer": "1", "shape": "C1-S2-C5-C6 -65°; C12-C13-O14-C15 -91°; C13-O14-C15-C16 -58°; S2 on C5 equatorial; C7 on C6 axial; C9 on C10 equatorial; O14 on C13 axial", "relative_energy_kcal_per_mol": 0.00}
{"conformer": "2", "shape": "C1-S2-C5-C6 -71°; C12-C13-O14-C15 -77°; C13-O14-C15-C16 176°; S2 on C5 equatorial; C7 on C6 axial; C9 on C10 equatorial; O14 on C13 axial", "relative_energy_kcal_per_mol": 0.68}
{"conformer": "3", "shape": "C1-S2-C5-C6 69°; C12-C13-O14-C15 -89°; C13-O14-C15-C16 -64°; S2 on C5 equatorial; C7 on C6 axial; C9 on C10 equatorial; O14 on C13 axial", "relative_energy_kcal_per_mol": 2.37}
{"conformer": "4", "shape": "C1-S2-C5-C6 176°; C12-C13-O14-C15 -113°; C13-O14-C15-C16 -142°; S2 on C5 equatorial; C7 on C6 axial; C9 on C10 equatorial; O14 on C13 axial", "relative_energy_kcal_per_mol": 2.91}
{"conformer": "5", "shape": "C1-S2-C5-C6 177°; C12-C13-O14-C15 -103°; C13-O14-C15-C16 -152°; S2 on C5 equatorial; C7 on C6 axial; C9 on C10 equatorial; O14 on C13 axial", "relative_energy_kcal_per_mol": 3.03}